Calculated deprotonation enthalpies of CP(C)c1cccc(O)c1C(F)(F)F (gas phase, 298.15 K, from a machine-learned potential, ±2 kJ/mol)

ion formed,atom,deprotonation enthalpy (kJ/mol)
CP(C)c1cccc([O-])c1C(F)(F)F,O,1410